Computed acidities (gas phase, 298.15 K, ±0.02 eV)

OCC(O)Cc1ccco1

| ion formed | atom | deprotonation enthalpy (eV) |
| --- | --- | --- |
| [O-]C(CO)Cc1ccco1 | O | 15.604 |
| [O-]CC(O)Cc1ccco1 | O | 15.630 |

OCC(O)Cc1ccncc1

| ion formed | atom | deprotonation enthalpy (eV) |
| --- | --- | --- |
| [O-]C(CO)Cc1ccncc1 | O | 15.325 |
| [O-]CC(O)Cc1ccncc1 | O | 15.480 |

OCCC(O)C(O)c1cccs1

| ion formed | atom | deprotonation enthalpy (eV) |
| --- | --- | --- |
| [O-]C(CCO)C(O)c1cccs1 | O | 14.992 |
| [O-]C(c1cccs1)C(O)CCO | O | 15.079 |